## Bond dissociation enthalpies (calculated, gas phase, 298.15 K, ±0.4 kcal/mol)

### CP(C)C(CF)N=O

| bond | radicals formed | bond dissociation enthalpy (kcal/mol) |
| --- | --- | --- |
| C-P | methyl radical, [CH3] + C[P]C(CF)N=O | 74.5 |
| C-P | C[P]C + O=N[CH]CF | 44.6 |
| C-C | CP(C)[CH]N=O + [CH2]F | 59.1 |
| C-F | [CH2]C(N=O)P(C)C + fluorine atom, [F] | 110.2 |
| C-N | CP(C)[CH]CF + [N]=O | 35.8 |
| C-H | [CH2]P(C)C(CF)N=O + hydrogen atom, [H] | 97.8 |
| C-H | CP(C)[C](CF)N=O + hydrogen atom, [H] | 70.0 |
| C-H | CP(C)C([CH]F)N=O + hydrogen atom, [H] | 99.5 |

### CP(C)CCN=O

| bond | radicals formed | bond dissociation enthalpy (kcal/mol) |
| --- | --- | --- |
| C-P | methyl radical, [CH3] + C[P]CCN=O | 74.4 |
| C-P | C[P]C + [CH2]CN=O | 71.8 |
| C-C | [CH2]P(C)C + [CH2]N=O | 55.1 |
| C-N | [CH2]CP(C)C + [N]=O | 38.8 |
| C-H | [CH2]P(C)CCN=O + hydrogen atom, [H] | 97.6 |
| C-H | CP(C)[CH]CN=O + hydrogen atom, [H] | 93.9 |
| C-H | CP(C)C[CH]N=O + hydrogen atom, [H] | 67.7 |